## Geometry, computed (gas phase, Å, at the energy minimum)

38
C12H20N4OS
H 1.427 -0.139 1.407
C -0.517 -1.000 -0.437
C 2.325 -0.436 -1.345
H 1.719 0.471 -1.266
H -2.763 -0.595 1.709
H -2.939 2.137 -0.920
H -2.646 5.146 -2.245
H -0.504 -2.372 -2.090
C 1.153 -2.266 1.090
C -2.726 0.137 0.907
C 2.043 -1.019 1.203
H -0.806 -1.601 1.583
C -2.277 2.851 -0.447
C 2.963 -0.760 0.007
H 3.139 -0.185 -2.027
H 0.479 2.585 2.998
S -2.291 -0.642 -0.675
H 1.699 -1.617 -3.039
C -1.778 1.204 1.320
H 3.603 -1.638 -0.124
H 1.609 -2.978 0.403
C -0.020 -1.432 -1.814
N -0.955 1.123 2.346
H 2.689 -1.132 2.075
H 3.630 0.065 0.269
H -0.050 -0.047 -0.178
H -0.804 -2.931 0.438
O -2.870 4.244 -2.009
N -0.629 3.111 1.309
H 1.123 -2.770 2.057
N -1.595 2.390 0.681
N -2.084 4.033 -0.871
C -0.305 -1.994 0.697
H -0.362 -0.682 -2.532
C 1.499 -1.572 -1.967
C -0.285 2.309 2.293
H 1.837 -2.527 -1.566
H -3.732 0.532 0.761
SMILES: O/N=C/n1ncnc1CSC1CCCCCCC1

38
C12H20N4OS
H 0.923 0.918 -3.543
C 0.001 2.049 -1.987
N 2.993 2.964 -2.780
C -0.940 -3.006 1.933
C 1.230 -1.095 0.953
N 0.901 2.993 -1.598
C 2.297 3.093 -1.723
H -1.701 -0.100 1.554
C 0.324 0.763 -2.651
H -0.422 -2.172 3.847
C -2.203 -2.210 1.628
H 2.885 2.696 -4.606
H 0.059 -0.217 2.542
C 0.062 -2.360 2.884
C 0.728 -1.066 2.405
H 1.578 -0.876 3.062
C -0.979 3.551 -0.888
H -2.856 -2.851 1.029
H -0.953 -1.979 -0.687
H 1.390 -2.125 0.625
N 0.271 3.957 -0.865
H -1.242 -3.961 2.368
H -2.742 -2.016 2.560
C 0.332 -0.372 -0.059
H 2.206 -0.608 0.908
H -1.498 -0.378 -1.133
H 0.210 0.661 0.283
H -0.613 0.286 -2.924
S 1.328 -0.311 -1.588
C -1.056 -0.954 -0.322
H 2.824 3.362 -0.822
H 0.850 -3.092 3.077
C -2.020 -0.890 0.874
N -1.198 2.383 -1.551
H -3.000 -0.579 0.512
H -1.760 4.110 -0.404
O 2.226 2.690 -3.908
H -0.437 -3.260 0.998
SMILES: O/N=C\n1ncnc1CSC1CCCCCCC1